**Computed reaction energies (gas phase, 298.15 K, machine-learned potential, ±0.7 kcal/mol)**

reaction                                                                               type                                heat of reaction (kcal/mol)
CP(C)C1NCCCC1C=NO + [H][H] (hydrogen) -> CP(C)C1NCCCC1CNO                              hydrogenation of the C=N bond       -11.8
CP(C)C1NCCCC1C=NO + ClCl (chlorine) -> CP(C)C1NCC(Cl)CC1C=NO + Cl (hydrogen chloride)  chlorination of a saturated carbon  -31.8
CP(C)C1NCCCC1C=NO + ClCl (chlorine) -> CP(C)C1NCCC(Cl)C1C=NO + Cl (hydrogen chloride)  chlorination of a saturated carbon  -31.0
CP(C)C1NCCCC1C=NO + C (methane) -> C=NO + CC1CCCNC1P(C)C                               exchange of groups with methane     6.7